Computed reaction enthalpies from bond strengths (gas phase, 298.15 K, bond dissociation enthalpies in kcal/mol, ±0.5 kcal/mol):

CSC(N)(C#N)C[N+](=O)[O-] + [H][H] → C[N+](=O)[O-] + CSC(N)C#N; broken C-C in CSC(N)(C#N)C[N+](=O)[O-] 68.9, H-H in [H][H] 104.1; formed C-H in C[N+](=O)[O-] 101.0, C-H in CSC(N)C#N 80.4; ΔH 173.0 - 181.4 = -8.4 kcal/mol

N#CC(N)(Br)CC(F)(F)F + C → CN + N#CC(Br)CC(F)(F)F; broken N-C in N#CC(N)(Br)CC(F)(F)F 78.3, C-H in C 104.7; formed N-C in CN 84.2, C-H in N#CC(Br)CC(F)(F)F 89.5; ΔH 183.0 - 173.7 = 9.3 kcal/mol